Geometry, computed (gas phase, Å, at the energy minimum)

**N#CC/C(=N/O)c1ccco1, C7H6N2O2**

Rotational constants (GHz): 1.375, 1.092, 0.668

17
N#CC/C(=N/O)c1ccco1 C7H6N2O2
N -2.624 2.198 0.867
C -1.488 2.147 0.662
C -0.048 2.092 0.395
C 0.324 0.937 -0.501
N 0.761 1.284 -1.658
O 1.099 0.184 -2.443
C 0.169 -0.409 0.007
C 0.316 -1.671 -0.497
C -0.018 -2.565 0.562
C -0.339 -1.789 1.627
O -0.232 -0.477 1.315
H 0.472 2.015 1.349
H 0.255 3.012 -0.099
H 1.406 0.601 -3.252
H 0.619 -1.915 -1.496
H -0.019 -3.639 0.533
H -0.653 -2.006 2.631

**N#CC/C(=N\O)c1ccco1, C7H6N2O2**

Rotational constants (GHz): 1.809, 0.825, 0.620

17
N#CC/C(=N\O)c1ccco1 C7H6N2O2
N -2.161 -1.280 2.538
C -2.012 -0.974 1.433
C -1.809 -0.594 0.034
C -0.753 0.476 -0.097
N -1.004 1.734 -0.074
O -2.363 1.978 0.118
C 0.637 0.085 -0.253
C 1.804 0.780 -0.350
C 2.838 -0.195 -0.469
C 2.224 -1.404 -0.434
O 0.881 -1.256 -0.304
H -1.505 -1.478 -0.520
H -2.749 -0.223 -0.366
H -2.401 2.937 0.120
H 1.898 1.851 -0.332
H 3.894 -0.021 -0.565
H 2.581 -2.416 -0.479

**C[Si](C)(C)Oc1cnc(C=O)cn1, C8H12N2O2Si**

Rotational constants (GHz): 1.813, 0.338, 0.313

25
C[Si](C)(C)Oc1cnc(C=O)cn1 C8H12N2O2Si
C -1.806 -1.855 -0.373
Si -1.706 -0.051 -0.790
C -3.371 0.755 -0.681
C -0.923 0.249 -2.444
O -0.841 0.770 0.413
C 0.426 0.552 0.741
C 0.990 1.326 1.777
N 2.242 1.161 2.153
C 2.951 0.222 1.500
C 4.355 0.040 1.926
O 5.106 -0.769 1.432
C 2.392 -0.534 0.483
N 1.121 -0.373 0.096
H -2.465 -2.364 -1.078
H -0.826 -2.325 -0.420
H -2.214 -2.003 0.628
H -3.807 0.623 0.309
H -4.057 0.321 -1.410
H -3.303 1.824 -0.880
H -0.818 1.316 -2.640
H -1.548 -0.173 -3.234
H 0.061 -0.213 -2.503
H 0.390 2.073 2.278
H 4.668 0.710 2.743
H 2.983 -1.282 -0.027

**C=CC(C=C)OC/C=C\CN, C9H15NO**

Rotational constants (GHz): 1.457, 0.709, 0.589

26
C=CC(C=C)OC/C=C\CN C9H15NO
C 0.359 3.489 1.033
C 0.382 2.669 -0.015
C 0.541 1.180 0.070
C 1.774 0.740 -0.672
C 1.762 -0.047 -1.746
O 0.619 0.805 1.434
C 0.405 -0.588 1.640
C -1.050 -0.930 1.538
C -1.628 -1.706 0.615
C -0.963 -2.371 -0.554
N -1.494 -1.933 -1.851
H 0.248 4.555 0.895
H 0.447 3.107 2.038
H 0.299 3.059 -1.022
H -0.336 0.709 -0.395
H 2.709 1.120 -0.272
H 2.677 -0.320 -2.253
H 0.838 -0.438 -2.155
H 0.762 -0.784 2.650
H 1.017 -1.171 0.949
H -1.678 -0.465 2.289
H -2.704 -1.846 0.670
H 0.109 -2.187 -0.549
H -1.097 -3.451 -0.497
H -1.560 -0.922 -1.867
H -2.439 -2.275 -1.971

**C#CC/C(=N\O)C(C)(C)C, C8H13NO**

Rotational constants (GHz): 1.703, 1.061, 0.822

23
C#CC/C(=N\O)C(C)(C)C C8H13NO
C -0.994 0.821 -3.291
C -1.010 0.077 -2.345
C -1.032 -0.808 -1.180
C 0.217 -0.663 -0.337
N 1.302 -1.275 -0.615
O 1.173 -2.064 -1.771
C 0.198 0.227 0.890
C 1.589 0.358 1.500
C -0.744 -0.386 1.933
C -0.312 1.617 0.495
H -0.978 1.471 -4.130
H -1.110 -1.841 -1.518
H -1.910 -0.582 -0.578
H 2.048 -2.449 -1.846
H 1.536 1.020 2.365
H 2.294 0.776 0.783
H 1.974 -0.608 1.822
H -0.398 -1.376 2.231
H -0.769 0.249 2.819
H -1.766 -0.476 1.564
H -0.343 2.255 1.378
H -1.315 1.580 0.071
H 0.347 2.076 -0.241

**C[S@](=O)[C@H](Br)Cc1ccco1, C7H9BrO2S**

Rotational constants (GHz): 1.109, 0.458, 0.363

20
C[S@](=O)[C@H](Br)Cc1ccco1 C7H9BrO2S
C 0.047 3.567 -0.789
S 0.982 2.149 -1.371
O 0.386 1.772 -2.675
C 0.310 0.939 -0.181
Br 1.037 1.335 1.571
C 0.684 -0.461 -0.641
C 0.073 -1.518 0.201
C 0.583 -2.491 0.994
C -0.540 -3.186 1.552
C -1.641 -2.575 1.057
O -1.290 -1.553 0.229
H 0.302 4.386 -1.457
H -1.012 3.332 -0.872
H 0.328 3.809 0.233
H -0.769 1.068 -0.121
H 0.346 -0.552 -1.676
H 1.768 -0.578 -0.626
H 1.627 -2.685 1.163
H -0.525 -4.022 2.228
H -2.695 -2.735 1.183